Calculated conformers (gas phase, atoms numbered as in the SMILES, hydrogens last, machine-learned potential, ±0.004 eV)

CC(=O)N[C@]1(Nc2cc[nH]n2)N[C@H]2[C@@H](/C=N/O)CC[C@H]2O1

conformer,shape,ΔE (eV)
1,C1-C2-N4-C5 167°; C2-N4-C5-N6 179°; N4-C5-N6-C7 72°; C5-N6-C7-C8 130°; C13-C14-C15-N16 115°; hydrogen bond N4-H···N11 2.16 Å; hydrogen bond N12-H···O3 2.26 Å,0.000
2,C1-C2-N4-C5 179°; C2-N4-C5-N6 177°; N4-C5-N6-C7 81°; C5-N6-C7-C8 -24°; C13-C14-C15-N16 115°; hydrogen bond N12-H···O3 2.29 Å,0.057
3,C1-C2-N4-C5 173°; C2-N4-C5-N6 175°; N4-C5-N6-C7 -50°; C5-N6-C7-C8 -75°; C13-C14-C15-N16 -123°; hydrogen bond N12-H···O3 2.11 Å,0.099
4,C1-C2-N4-C5 177°; C2-N4-C5-N6 -176°; N4-C5-N6-C7 75°; C5-N6-C7-C8 -22°; C13-C14-C15-N16 -17°,0.142
5,C1-C2-N4-C5 179°; C2-N4-C5-N6 -46°; N4-C5-N6-C7 -60°; C5-N6-C7-C8 137°; C13-C14-C15-N16 -111°; hydrogen bond N6-H···O3 2.14 Å; hydrogen bond N12-H···N11 2.11 Å,0.186

CC(=O)N[C@]1(Nc2cc[nH]n2)N[C@@H]2[C@H](/C=N/O)CC[C@@H]2O1

conformer,shape,ΔE (eV)
1,C1-C2-N4-C5 -177°; C2-N4-C5-N6 -45°; N4-C5-N6-C7 -60°; C5-N6-C7-C8 137°; C13-C14-C15-N16 122°; hydrogen bond N6-H···O3 2.15 Å; hydrogen bond N12-H···N11 2.07 Å,0.000
2,C1-C2-N4-C5 -173°; C2-N4-C5-N6 -49°; N4-C5-N6-C7 170°; C5-N6-C7-C8 -143°; C13-C14-C15-N16 -117°; hydrogen bond N6-H···O3 1.96 Å; hydrogen bond N12-H···N11 2.25 Å,0.041
3,C1-C2-N4-C5 -169°; C2-N4-C5-N6 -48°; N4-C5-N6-C7 -60°; C5-N6-C7-C8 132°; C13-C14-C15-N16 -130°; hydrogen bond N6-H···O3 2.13 Å; hydrogen bond N12-H···N11 2.07 Å,0.046
4,C1-C2-N4-C5 -176°; C2-N4-C5-N6 -45°; N4-C5-N6-C7 -59°; C5-N6-C7-C8 133°; C13-C14-C15-N16 -129°; hydrogen bond N6-H···O3 2.15 Å; hydrogen bond N12-H···N11 2.08 Å,0.048
5,C1-C2-N4-C5 -168°; C2-N4-C5-N6 59°; N4-C5-N6-C7 50°; C5-N6-C7-C8 -170°; C13-C14-C15-N16 121°,0.177

CC(=O)N[C@]1(Nc2ccncn2)CCC[C@@H]2OCNC[C@H]21

conformer,shape,ΔE (eV)
1,C1-C2-N4-C5 175°; C2-N4-C5-N6 51°; N4-C5-N6-C7 -172°; C5-N6-C7-C8 159°; hydrogen bond N6-H···O3 1.97 Å,0.000
2,C1-C2-N4-C5 -165°; C2-N4-C5-N6 -174°; N4-C5-N6-C7 -58°; C5-N6-C7-C8 -175°; hydrogen bond N4-H···N12 2.15 Å,0.044
3,C1-C2-N4-C5 169°; C2-N4-C5-N6 -174°; N4-C5-N6-C7 -73°; C5-N6-C7-C8 26°,0.060
4,C1-C2-N4-C5 -177°; C2-N4-C5-N6 55°; N4-C5-N6-C7 45°; C5-N6-C7-C8 23°,0.077
5,C1-C2-N4-C5 175°; C2-N4-C5-N6 52°; N4-C5-N6-C7 -173°; C5-N6-C7-C8 160°; hydrogen bond N6-H···O3 1.98 Å,0.119

CC(=O)N[C@]1(Nc2ccncn2)CCC[C@@H]2OCNC[C@@H]21

conformer,shape,ΔE (eV)
1,C1-C2-N4-C5 164°; C2-N4-C5-N6 -48°; N4-C5-N6-C7 -49°; C5-N6-C7-C8 164°,0.000
2,C1-C2-N4-C5 176°; C2-N4-C5-N6 51°; N4-C5-N6-C7 179°; C5-N6-C7-C8 163°; hydrogen bond N4-H···O17 2.02 Å; hydrogen bond N6-H···O3 1.98 Å,0.040
3,C1-C2-N4-C5 165°; C2-N4-C5-N6 -52°; N4-C5-N6-C7 -52°; C5-N6-C7-C8 164°,0.189
4,C1-C2-N4-C5 -171°; C2-N4-C5-N6 -24°; N4-C5-N6-C7 176°; C5-N6-C7-C8 -170°; hydrogen bond N6-H···O3 1.80 Å,0.233
5,C1-C2-N4-C5 4°; C2-N4-C5-N6 -60°; N4-C5-N6-C7 -66°; C5-N6-C7-C8 27°; N4 on C5 equatorial; N6 on C5 axial; O17 on C16 equatorial; C20 on C21 axial; C15 on C16 axial; C5 on C21 equatorial,0.264

CC(=O)N[C@]1(O)C[C@H]2COCC[C@@H]21

conformer,shape,ΔE (eV)
1,C1-C2-N4-C5 174°; C2-N4-C5-O6 -56°; N4-C5-O6-H18 59°; C7 on C8 equatorial; C5 on C13 equatorial; hydrogen bond O6-H···O3 2.10 Å,0.000
2,C1-C2-N4-C5 -174°; C2-N4-C5-O6 55°; N4-C5-O6-H18 -59°; C7 on C8 equatorial; C5 on C13 equatorial; hydrogen bond O6-H···O3 2.10 Å,0.014
3,C1-C2-N4-C5 173°; C2-N4-C5-O6 -54°; N4-C5-O6-H18 59°; hydrogen bond O6-H···O3 2.08 Å,0.146
4,C1-C2-N4-C5 -173°; C2-N4-C5-O6 55°; N4-C5-O6-H18 -60°; hydrogen bond O6-H···O3 2.11 Å,0.163
5,C1-C2-N4-C5 6°; C2-N4-C5-O6 -66°; N4-C5-O6-H18 -45°; C7 on C8 equatorial; C5 on C13 equatorial,0.217

CC(=O)N[C@]1(O)C[C@@H]2COCC[C@@H]21

conformer,shape,ΔE (eV)
1,C1-C2-N4-C5 177°; C2-N4-C5-O6 -58°; N4-C5-O6-H18 62°; hydrogen bond O6-H···O3 2.12 Å,0.000
2,C1-C2-N4-C5 -174°; C2-N4-C5-O6 -51°; N4-C5-O6-H18 51°; hydrogen bond O6-H···O3 1.92 Å,0.047
3,C1-C2-N4-C5 -176°; C2-N4-C5-O6 55°; N4-C5-O6-H18 -61°; hydrogen bond O6-H···O3 2.07 Å,0.057
4,C1-C2-N4-C5 174°; C2-N4-C5-O6 51°; N4-C5-O6-H18 -50°; hydrogen bond N4-H···O10 1.98 Å; hydrogen bond O6-H···O3 1.90 Å,0.079
5,C1-C2-N4-C5 176°; C2-N4-C5-O6 -59°; N4-C5-O6-H18 63°; hydrogen bond O6-H···O3 2.15 Å,0.155